Calculated bond dissociation enthalpies (gas phase, 298.15 K, some bonds left out, ±2 kJ/mol):

CCNc1cccc(NC(C)=O)c1

bond	radicals formed	bond dissociation enthalpy (kJ/mol)
C-N	ethyl radical, [CH2]C + CC(=O)Nc1cccc([NH])c1	308
C-C	methyl radical, [CH3] + [CH2]Nc1cccc(NC(C)=O)c1	340
C-N	CCNc1cccc([NH])c1 + acetyl radical, C[C]=O	347
C-C	CCNc1cccc(N[C]=O)c1 + methyl radical, [CH3]	366
N-H	CC[N]c1cccc(NC(C)=O)c1 + hydrogen atom, [H]	372
C-H	C[CH]Nc1cccc(NC(C)=O)c1 + hydrogen atom, [H]	380
N-H	CCNc1cccc([N]C(C)=O)c1 + hydrogen atom, [H]	401
C-H	[CH2]C(=O)Nc1cccc(NCC)c1 + hydrogen atom, [H]	411
C-N	CC[NH] + CC(=O)Nc1c[c]ccc1	424
C-H	[CH2]CNc1cccc(NC(C)=O)c1 + hydrogen atom, [H]	426
C-N	CCNc1c[c]ccc1 + CC([NH])=O	461
C-H	CCNc1c[c]cc(NC(C)=O)c1 + hydrogen atom, [H]	471
C-H	CCNc1[c]c(NC(C)=O)ccc1 + hydrogen atom, [H]	472
C-H	CCNc1[c]ccc(NC(C)=O)c1 + hydrogen atom, [H]	475
C-H	CCNc1cc[c]c(NC(C)=O)c1 + hydrogen atom, [H]	477

CCNc1cccc(S(C)(=O)=O)c1

bond	radicals formed	bond dissociation enthalpy (kJ/mol)
C-S	CCNc1cccc([S](=O)=O)c1 + methyl radical, [CH3]	299
C-N	ethyl radical, [CH2]C + CS(=O)(=O)c1cccc([NH])c1	315
C-C	methyl radical, [CH3] + [CH2]Nc1cccc(S(C)(=O)=O)c1	342
C-S	CCNc1c[c]ccc1 + C[S](=O)=O	351
N-H	CC[N]c1cccc(S(C)(=O)=O)c1 + hydrogen atom, [H]	377
C-H	C[CH]Nc1cccc(S(C)(=O)=O)c1 + hydrogen atom, [H]	382
C-H	[CH2]CNc1cccc(S(C)(=O)=O)c1 + hydrogen atom, [H]	427
C-N	CC[NH] + CS(=O)(=O)c1c[c]ccc1	427
C-H	[CH2]S(=O)(=O)c1cccc(NCC)c1 + hydrogen atom, [H]	436
C-H	CCNc1c[c]cc(S(C)(=O)=O)c1 + hydrogen atom, [H]	472
C-H	CCNc1[c]ccc(S(C)(=O)=O)c1 + hydrogen atom, [H]	473
C-H	CCNc1[c]c(S(C)(=O)=O)ccc1 + hydrogen atom, [H]	479
C-H	CCNc1cc[c]c(S(C)(=O)=O)c1 + hydrogen atom, [H]	483

CCNc1cccc(SC)c1

bond	radicals formed	bond dissociation enthalpy (kJ/mol)
C-S	CCNc1cccc([S])c1 + methyl radical, [CH3]	279
C-N	ethyl radical, [CH2]C + CSc1cccc([NH])c1	305
C-C	methyl radical, [CH3] + [CH2]Nc1cccc(SC)c1	340
C-S	CCNc1c[c]ccc1 + C[S]	361
N-H	CC[N]c1cccc(SC)c1 + hydrogen atom, [H]	373
C-H	C[CH]Nc1cccc(SC)c1 + hydrogen atom, [H]	380
C-H	[CH2]Sc1cccc(NCC)c1 + hydrogen atom, [H]	392
C-N	CC[NH] + CSc1c[c]ccc1	421
C-H	[CH2]CNc1cccc(SC)c1 + hydrogen atom, [H]	427
C-H	CCNc1c[c]cc(SC)c1 + hydrogen atom, [H]	469
C-H	CCNc1[c]c(SC)ccc1 + hydrogen atom, [H]	470
C-H	CCNc1cc[c]c(SC)c1 + hydrogen atom, [H]	474
C-H	CCNc1[c]ccc(SC)c1 + hydrogen atom, [H]	476

CCc1cccc(NC)c1

bond	radicals formed	bond dissociation enthalpy (kJ/mol)
C-N	CCc1cccc([NH])c1 + methyl radical, [CH3]	300
C-C	methyl radical, [CH3] + [CH2]c1cccc(NC)c1	324
C-H	C[CH]c1cccc(NC)c1 + hydrogen atom, [H]	365
N-H	CCc1cccc([N]C)c1 + hydrogen atom, [H]	369
C-H	[CH2]Nc1cccc(CC)c1 + hydrogen atom, [H]	382
C-N	CCc1c[c]ccc1 + C[NH]	419
C-H	[CH2]Cc1cccc(NC)c1 + hydrogen atom, [H]	425
C-C	ethyl radical, [CH2]C + CNc1c[c]ccc1	426
C-H	CCc1c[c]cc(NC)c1 + hydrogen atom, [H]	469
C-H	CCc1[c]c(NC)ccc1 + hydrogen atom, [H]	471
C-H	CCc1cc[c]c(NC)c1 + hydrogen atom, [H]	473
C-H	CCc1[c]ccc(NC)c1 + hydrogen atom, [H]	475

CCc1cccc(NCC(=O)O)c1

bond	radicals formed	bond dissociation enthalpy (kJ/mol)
C-N	CCc1cccc([NH])c1 + [CH2]C(=O)O	289
C-C	methyl radical, [CH3] + [CH2]c1cccc(NCC(=O)O)c1	324
C-H	CCc1cccc(N[CH]C(=O)O)c1 + hydrogen atom, [H]	327
C-C	[CH2]Nc1cccc(CC)c1 + O=[C]O	350
N-H	CCc1cccc([N]CC(=O)O)c1 + hydrogen atom, [H]	366
C-H	C[CH]c1cccc(NCC(=O)O)c1 + hydrogen atom, [H]	374
C-N	CCc1c[c]ccc1 + [NH]CC(=O)O	421
C-H	[CH2]Cc1cccc(NCC(=O)O)c1 + hydrogen atom, [H]	426
C-C	ethyl radical, [CH2]C + O=C(O)CNc1c[c]ccc1	427
C-O	CCc1cccc(NC[C]=O)c1 + hydroxyl radical, [OH]	463
C-H	CCc1c[c]cc(NCC(=O)O)c1 + hydrogen atom, [H]	470
C-H	CCc1[c]c(NCC(=O)O)ccc1 + hydrogen atom, [H]	471
C-H	CCc1cc[c]c(NCC(=O)O)c1 + hydrogen atom, [H]	473
C-H	CCc1[c]ccc(NCC(=O)O)c1 + hydrogen atom, [H]	475

CCc1cccc(NCC(C)(C)C)c1

bond	radicals formed	bond dissociation enthalpy (kJ/mol)
C-N	CCc1cccc([NH])c1 + [CH2]C(C)(C)C	306
C-C	methyl radical, [CH3] + [CH2]c1cccc(NCC(C)(C)C)c1	324
C-C	[CH2]Nc1cccc(CC)c1 + tert-butyl radical, C[C](C)C	326
N-H	CCc1cccc([N]CC(C)(C)C)c1 + hydrogen atom, [H]	362
C-C	CCc1cccc(NC[C](C)C)c1 + methyl radical, [CH3]	364
C-H	C[CH]c1cccc(NCC(C)(C)C)c1 + hydrogen atom, [H]	368
C-H	CCc1cccc(N[CH]C(C)(C)C)c1 + hydrogen atom, [H]	382
C-N	CCc1c[c]ccc1 + CC(C)(C)C[NH]	415
C-H	[CH2]C(C)(C)CNc1cccc(CC)c1 + hydrogen atom, [H]	424
C-H	[CH2]Cc1cccc(NCC(C)(C)C)c1 + hydrogen atom, [H]	425
C-C	ethyl radical, [CH2]C + CC(C)(C)CNc1c[c]ccc1	426
C-H	CCc1c[c]cc(NCC(C)(C)C)c1 + hydrogen atom, [H]	469
C-H	CCc1[c]c(NCC(C)(C)C)ccc1 + hydrogen atom, [H]	469
C-H	CCc1cc[c]c(NCC(C)(C)C)c1 + hydrogen atom, [H]	471
C-H	CCc1[c]ccc(NCC(C)(C)C)c1 + hydrogen atom, [H]	475

CCc1cccc(NCC(F)(F)F)c1

bond	radicals formed	bond dissociation enthalpy (kJ/mol)
C-N	CCc1cccc([NH])c1 + [CH2]C(F)(F)F	308
C-C	methyl radical, [CH3] + [CH2]c1cccc(NCC(F)(F)F)c1	325
N-H	CCc1cccc([N]CC(F)(F)F)c1 + hydrogen atom, [H]	366
C-H	C[CH]c1cccc(NCC(F)(F)F)c1 + hydrogen atom, [H]	367
C-H	CCc1cccc(N[CH]C(F)(F)F)c1 + hydrogen atom, [H]	376
C-C	[CH2]Nc1cccc(CC)c1 + F[C](F)F	376
C-N	CCc1c[c]ccc1 + [NH]CC(F)(F)F	421
C-H	[CH2]Cc1cccc(NCC(F)(F)F)c1 + hydrogen atom, [H]	426
C-C	ethyl radical, [CH2]C + FC(F)(F)CNc1c[c]ccc1	428
C-H	CCc1[c]c(NCC(F)(F)F)ccc1 + hydrogen atom, [H]	468
C-H	CCc1cc[c]c(NCC(F)(F)F)c1 + hydrogen atom, [H]	470
C-H	CCc1c[c]cc(NCC(F)(F)F)c1 + hydrogen atom, [H]	471
C-H	CCc1[c]ccc(NCC(F)(F)F)c1 + hydrogen atom, [H]	476
C-F	CCc1cccc(NC[C](F)F)c1 + fluorine atom, [F]	531

CCc1cccc(NCC(N)=O)c1

bond	radicals formed	bond dissociation enthalpy (kJ/mol)
C-N	CCc1cccc([NH])c1 + [CH2]C(N)=O	300
C-C	methyl radical, [CH3] + [CH2]c1cccc(NCC(N)=O)c1	325
C-C	[CH2]Nc1cccc(CC)c1 + N[C]=O	336
C-H	CCc1cccc(N[CH]C(N)=O)c1 + hydrogen atom, [H]	338
C-H	C[CH]c1cccc(NCC(N)=O)c1 + hydrogen atom, [H]	365
N-H	CCc1cccc([N]CC(N)=O)c1 + hydrogen atom, [H]	365
C-N	CCc1c[c]ccc1 + [NH]CC(N)=O	419
C-H	[CH2]Cc1cccc(NCC(N)=O)c1 + hydrogen atom, [H]	426
C-N	CCc1cccc(NC[C]=O)c1 + amino radical, [NH2]	427
C-C	ethyl radical, [CH2]C + NC(=O)CNc1c[c]ccc1	428
C-H	CCc1c[c]cc(NCC(N)=O)c1 + hydrogen atom, [H]	470
C-H	CCc1[c]c(NCC(N)=O)ccc1 + hydrogen atom, [H]	472
C-H	CCc1cc[c]c(NCC(N)=O)c1 + hydrogen atom, [H]	474
C-H	CCc1[c]ccc(NCC(N)=O)c1 + hydrogen atom, [H]	475
N-H	CCc1cccc(NCC([NH])=O)c1 + hydrogen atom, [H]	478